Vibrations, computed (gas phase, harmonic)

**COC(=O)CN(C)/C=C\C(F)F, C7H11F2NO2**

Harmonic vibrations (cm^-1): 25, 44, 65, 72, 130, 143, 156, 168, 183, 242, 252, 346, 351, 390, 428, 481, 529, 595, 615, 709, 713, 745, 871, 904, 970, 1003, 1023, 1035, 1076, 1123, 1148, 1153, 1186, 1202, 1218, 1250, 1267, 1335, 1364, 1397, 1400, 1431, 1461, 1479, 1482, 1491, 1498, 1506, 1508, 1538, 1706, 1805, 3026, 3057, 3068, 3095, 3105, 3121, 3135, 3152, 3176, 3186, 3212
Zero-point energy: 115.1 kcal/mol
Entropy at 298.15 K (vibrations below 60 cm^-1 counted as 60): 481.4 J/(mol K)
Rotational constants (GHz): 1.016, 0.718, 0.502

**COC(=O)CN(C)/C=C/C1CC1, C9H15NO2**

Harmonic vibrations (cm^-1): 26, 49, 61, 110, 138, 147, 156, 165, 175, 221, 265, 312, 335, 358, 440, 460, 531, 549, 594, 728, 781, 804, 828, 848, 890, 905, 938, 968, 1008, 1033, 1045, 1050, 1078, 1105, 1132, 1144, 1153, 1186, 1192, 1204, 1216, 1235, 1244, 1283, 1335, 1374, 1390, 1406, 1422, 1458, 1470, 1473, 1478, 1490, 1497, 1508, 1513, 1534, 1711, 1805, 3022, 3054, 3066, 3093, 3107, 3123, 3136, 3143, 3149, 3150, 3153, 3175, 3182, 3230, 3243
Zero-point energy: 145.8 kcal/mol
Entropy at 298.15 K (vibrations below 60 cm^-1 counted as 60): 483.2 J/(mol K)
Rotational constants (GHz): 1.353, 0.511, 0.413